Computed vibrations (gas phase, harmonic):

**O=C(/C=C\CO)CC1CCC1, C9H14O2**

Harmonic vibrations (cm^-1): 31, 44, 81, 90, 144, 163, 204, 242, 312, 343, 362, 423, 501, 603, 614, 638, 736, 754, 775, 800, 886, 902, 915, 923, 938, 967, 988, 1005, 1040, 1060, 1090, 1108, 1126, 1155, 1205, 1218, 1225, 1257, 1259, 1267, 1270, 1279, 1295, 1344, 1385, 1412, 1441, 1452, 1459, 1484, 1491, 1507, 1518, 1662, 1731, 3011, 3020, 3047, 3048, 3051, 3070, 3078, 3114, 3114, 3125, 3136, 3156, 3176, 3742
Zero-point energy: 135.8 kcal/mol
Entropy at 298.15 K (vibrations below 60 cm^-1 counted as 60): 445.5 J/(mol K)
Rotational constants (GHz): 2.896, 0.477, 0.442

**O=C(/C=C/CO)CS, C5H8O2S**

Harmonic vibrations (cm^-1): 42, 67, 107, 141, 199, 215, 225, 269, 308, 348, 527, 585, 695, 775, 777, 919, 922, 940, 964, 997, 1051, 1097, 1148, 1173, 1211, 1269, 1293, 1319, 1354, 1454, 1459, 1504, 1697, 1756, 2678, 2996, 3026, 3047, 3090, 3172, 3200, 3869
Zero-point energy: 77.0 kcal/mol
Entropy at 298.15 K (vibrations below 60 cm^-1 counted as 60): 409.7 J/(mol K)
Rotational constants (GHz): 5.769, 0.610, 0.555

**O=C(/C=C/CO)Cc1ccc([N+](=O)[O-])cc1, C11H11NO4**

Harmonic vibrations (cm^-1): 17, 22, 38, 56, 68, 99, 135, 164, 202, 214, 265, 271, 288, 329, 365, 410, 418, 490, 528, 563, 598, 639, 655, 680, 718, 767, 794, 844, 854, 870, 886, 905, 943, 962, 986, 996, 1000, 1036, 1051, 1103, 1127, 1134, 1147, 1198, 1203, 1221, 1237, 1268, 1298, 1315, 1334, 1344, 1354, 1386, 1448, 1459, 1478, 1504, 1534, 1585, 1648, 1655, 1694, 1753, 2997, 3026, 3058, 3124, 3169, 3186, 3187, 3199, 3234, 3235, 3866
Zero-point energy: 129.9 kcal/mol
Entropy at 298.15 K (vibrations below 60 cm^-1 counted as 60): 524.6 J/(mol K)
Rotational constants (GHz): 0.835, 0.249, 0.219

**O=C(/C=C/Cc1ccccc1)CB(O)O, C11H13BO3**

Harmonic vibrations (cm^-1): 9, 12, 27, 47, 80, 114, 148, 180, 225, 264, 321, 346, 356, 400, 409, 453, 488, 541, 544, 592, 624, 628, 642, 710, 765, 788, 814, 822, 847, 858, 876, 907, 928, 946, 987, 1006, 1009, 1019, 1034, 1050, 1080, 1105, 1129, 1155, 1160, 1174, 1196, 1199, 1227, 1290, 1316, 1334, 1343, 1347, 1363, 1406, 1425, 1460, 1485, 1489, 1533, 1634, 1652, 1685, 1708, 3025, 3042, 3093, 3097, 3162, 3169, 3170, 3172, 3188, 3197, 3209, 3642, 3856
Zero-point energy: 141.1 kcal/mol
Entropy at 298.15 K (vibrations below 60 cm^-1 counted as 60): 508.0 J/(mol K)
Rotational constants (GHz): 1.288, 0.209, 0.199

**O=C(/C=C\Cc1ccccc1)CCl, C11H11ClO**

Harmonic vibrations (cm^-1): 21, 28, 40, 66, 86, 163, 175, 265, 319, 360, 389, 411, 429, 500, 546, 619, 628, 670, 712, 755, 762, 810, 844, 857, 864, 924, 938, 956, 992, 1008, 1014, 1018, 1044, 1050, 1104, 1132, 1172, 1199, 1202, 1223, 1232, 1280, 1282, 1325, 1334, 1365, 1453, 1467, 1486, 1490, 1532, 1633, 1651, 1672, 1742, 3053, 3084, 3138, 3154, 3166, 3175, 3180, 3182, 3189, 3197, 3207
Zero-point energy: 120.0 kcal/mol
Entropy at 298.15 K (vibrations below 60 cm^-1 counted as 60): 469.3 J/(mol K)
Rotational constants (GHz): 2.123, 0.275, 0.256

**O=C(/C=C\Cc1ccccc1)CF, C11H11FO**

Harmonic vibrations (cm^-1): 19, 27, 49, 69, 100, 170, 188, 268, 347, 361, 402, 411, 494, 514, 538, 616, 628, 649, 711, 750, 764, 844, 854, 863, 926, 949, 991, 1007, 1015, 1019, 1027, 1044, 1051, 1095, 1104, 1172, 1188, 1199, 1218, 1226, 1269, 1281, 1324, 1334, 1365, 1389, 1455, 1482, 1486, 1490, 1532, 1633, 1651, 1666, 1740, 3055, 3071, 3131, 3139, 3156, 3166, 3181, 3190, 3198, 3207, 3208
Zero-point energy: 121.0 kcal/mol
Entropy at 298.15 K (vibrations below 60 cm^-1 counted as 60): 461.5 J/(mol K)
Rotational constants (GHz): 2.015, 0.352, 0.328